Conformers (calculated, gas phase, atoms numbered as in the SMILES, hydrogens last, ±0.004 eV):

**NC(=O)OC[C@@](C#Cc1ccn[nH]1)(Oc1nnns1)[N+](=O)[O-]**

| conformer | shape | relative energy (eV) |
| --- | --- | --- |
| 1 | H23-N1-C2-O3 173°; N1-C2-O4-C5 -176°; C2-O4-C5-C6 101°; O4-C5-C6-C7 -71°; C5-C6-O14-C15 61°; hydrogen bond N13-H···O3 2.06 Å | 0.000 |
| 2 | H23-N1-C2-O3 -4°; N1-C2-O4-C5 175°; C2-O4-C5-C6 -95°; O4-C5-C6-C7 45°; C5-C6-O14-C15 66°; hydrogen bond N13-H···O3 2.07 Å | 0.058 |
| 3 | H23-N1-C2-O3 -9°; N1-C2-O4-C5 -175°; C2-O4-C5-C6 101°; O4-C5-C6-C7 172°; C5-C6-O14-C15 -178° | 0.076 |
| 4 | H23-N1-C2-O3 172°; N1-C2-O4-C5 -174°; C2-O4-C5-C6 103°; O4-C5-C6-C7 -60°; C5-C6-O14-C15 179° | 0.087 |
| 5 | H23-N1-C2-O3 -15°; N1-C2-O4-C5 -177°; C2-O4-C5-C6 100°; O4-C5-C6-C7 54°; C5-C6-O14-C15 178° | 0.128 |

**COC(=O)[C@@H](Cc1c[nH]cn1)[C@@H](C)N1CNC[C@@H]2CCN[C@@H]21**

| conformer | shape | relative energy (eV) |
| --- | --- | --- |
| 1 | C1-O2-C3-O4 0°; O2-C3-C5-C6 128°; C3-C5-C6-C7 -66°; C5-C6-C7-C8 97°; C3-C5-C12-C13 54°; C12 on N14 equatorial; C19 on C18 axial; N21 on C22 equatorial | 0.000 |
| 2 | C1-O2-C3-O4 1°; O2-C3-C5-C6 100°; C3-C5-C6-C7 -156°; C5-C6-C7-C8 -140°; C3-C5-C12-C13 64°; C12 on N14 equatorial; C19 on C18 equatorial; N21 on C22 axial | 0.076 |
| 3 | C1-O2-C3-O4 -1°; O2-C3-C5-C6 -57°; C3-C5-C6-C7 -61°; C5-C6-C7-C8 108°; C3-C5-C12-C13 48°; C12 on N14 equatorial; C19 on C18 equatorial; N21 on C22 axial | 0.099 |
| 4 | C1-O2-C3-O4 -1°; O2-C3-C5-C6 127°; C3-C5-C6-C7 -70°; C5-C6-C7-C8 3°; C3-C5-C12-C13 -67°; C12 on N14 equatorial; C19 on C18 axial; N21 on C22 equatorial | 0.112 |
| 5 | C1-O2-C3-O4 7°; O2-C3-C5-C6 52°; C3-C5-C6-C7 66°; C5-C6-C7-C8 113°; C3-C5-C12-C13 -40°; C12 on N14 equatorial; C19 on C18 axial; N21 on C22 equatorial | 0.202 |

**COC(=O)[C@@H](Cc1c[nH]cn1)[C@H](C)N1CNC[C@@H]2CCN[C@H]21**

| conformer | shape | relative energy (eV) |
| --- | --- | --- |
| 1 | C1-O2-C3-O4 -5°; O2-C3-C5-C6 130°; C3-C5-C6-C7 -62°; C5-C6-C7-C8 97°; C3-C5-C12-C13 172°; C12 on N14 equatorial; C19 on C18 equatorial; N21 on C22 equatorial | 0.000 |
| 2 | C1-O2-C3-O4 -4°; O2-C3-C5-C6 128°; C3-C5-C6-C7 -67°; C5-C6-C7-C8 -5°; C3-C5-C12-C13 172°; C12 on N14 equatorial; C19 on C18 equatorial; N21 on C22 equatorial | 0.035 |
| 3 | C1-O2-C3-O4 3°; O2-C3-C5-C6 -57°; C3-C5-C6-C7 -56°; C5-C6-C7-C8 101°; C3-C5-C12-C13 170°; hydrogen bond N21-H···O4 2.28 Å | 0.169 |
| 4 | C1-O2-C3-O4 5°; O2-C3-C5-C6 81°; C3-C5-C6-C7 56°; C5-C6-C7-C8 85°; C3-C5-C12-C13 -170°; C12 on N14 equatorial; C19 on C18 equatorial; N21 on C22 equatorial; hydrogen bond N21-H···O4 2.20 Å | 0.173 |

**COC(=O)[C@@H](Cc1c[nH]cn1)[C@H](C)N1CNC[C@H]2CCN[C@@H]21**

| conformer | shape | relative energy (eV) |
| --- | --- | --- |
| 1 | C1-O2-C3-O4 0°; O2-C3-C5-C6 155°; C3-C5-C6-C7 -66°; C5-C6-C7-C8 109°; C3-C5-C12-C13 75°; C12 on N14 equatorial; C19 on C18 equatorial; N21 on C22 equatorial | 0.000 |
| 2 | C1-O2-C3-O4 -2°; O2-C3-C5-C6 158°; C3-C5-C6-C7 -80°; C5-C6-C7-C8 112°; C3-C5-C12-C13 -83°; C12 on N14 axial; C19 on C18 equatorial; N21 on C22 equatorial | 0.128 |
| 3 | C1-O2-C3-O4 8°; O2-C3-C5-C6 46°; C3-C5-C6-C7 63°; C5-C6-C7-C8 132°; C3-C5-C12-C13 -63°; C12 on N14 equatorial; C19 on C18 equatorial; N21 on C22 equatorial | 0.144 |
| 4 | C1-O2-C3-O4 4°; O2-C3-C5-C6 -29°; C3-C5-C6-C7 -66°; C5-C6-C7-C8 106°; C3-C5-C12-C13 53°; C12 on N14 equatorial; C19 on C18 equatorial; N21 on C22 equatorial | 0.146 |
| 5 | C1-O2-C3-O4 5°; O2-C3-C5-C6 -58°; C3-C5-C6-C7 -164°; C5-C6-C7-C8 -131°; C3-C5-C12-C13 164° | 0.181 |